Tautomers (calculated, gas phase, 298.15 K, ±0.013 eV)

| tautomer A | tautomer B | ΔH (A to B) (eV) | ΔG (A to B) (eV) | B at equilibrium (%) |
| --- | --- | --- | --- | --- |
| N#CCCN=O | N#CCC=NO | -0.633 | -0.629 | >99 |
| NCCN=O | NCC=NO | -0.644 | -0.635 | >99 |
| ON=CC=C(O)O | O=C(O)CC=NO | -0.564 | -0.608 | >99 |
| O=NCC=C(O)O | O=C(O)CC=NO | -1.620 | -1.662 | >99 |
| O=NCCC(=O)O | O=C(O)CC=NO | -0.621 | -0.636 | >99 |
| O=C(O)C=CNO | O=C(O)CC=NO | -0.287 | -0.324 | >99 |
| O=NCO | OC=NO | -0.932 | -0.924 | >99 |
| O=CNO | OC=NO | 0.043 | 0.044 | 15 |